## Conformers (computed, gas phase, atoms numbered as in the SMILES, hydrogens last, ±0.004 eV)

### CC(=O)c1ncc(NO)nc1C(C)(C)C

conformer: shape | relative energy (eV)
1: C1-C2-C4-N5 -40°; C6-C7-N8-O9 28°; C7-N8-O9-H21 -124°; N10-C11-C12-C13 19° | 0.000
2: C1-C2-C4-N5 -48°; C6-C7-N8-O9 -32°; C7-N8-O9-H21 125°; N10-C11-C12-C13 21° | 0.005
3: C1-C2-C4-N5 -42°; C6-C7-N8-O9 -171°; C7-N8-O9-H21 -9°; N10-C11-C12-C13 137°; hydrogen bond O9-H···N10 1.91 Å | 0.072

### C[C@H]1CCNC[C@@H](NC(=O)[C@]23CCS[C@H]2CN(P(C)C)C3)N1

1: C6-C7-N8-C9 -175°; C7-N8-C9-O10 10°; N8-C9-C11-C12 -163°; C16-N17-P18-C19 -70° | 0.000
2: C6-C7-N8-C9 -79°; C7-N8-C9-O10 -3°; N8-C9-C11-C12 65°; C16-N17-P18-C19 -159° | 0.048
3: C6-C7-N8-C9 -78°; C7-N8-C9-O10 -3°; N8-C9-C11-C12 -74°; C16-N17-P18-C19 61° | 0.099
4: C6-C7-N8-C9 -76°; C7-N8-C9-O10 -2°; N8-C9-C11-C12 -57°; C16-N17-P18-C19 61° | 0.108
5: C6-C7-N8-C9 -83°; C7-N8-C9-O10 -8°; N8-C9-C11-C12 170°; C16-N17-P18-C19 162° | 0.117

### COc1ccc(C=C=Cc2ccc(F)cc2)cc1

1: C1-O2-C3-C4 0°; C5-C6-C7-C8 179°; C8-C9-C10-C11 179° | 0.000
2: C1-O2-C3-C4 180°; C5-C6-C7-C8 3°; C8-C9-C10-C11 5° | 0.001
3: C1-O2-C3-C4 180°; C5-C6-C7-C8 -179°; C8-C9-C10-C11 179° | 0.007
4: C1-O2-C3-C4 1°; C5-C6-C7-C8 3°; C8-C9-C10-C11 5° | 0.007